## Computed conformers of CN(C)C=C=CCO (isolated molecules, atoms numbered as in the SMILES, hydrogens last, from a machine-learned potential, ±0.1 kcal/mol)

conformer: shape | ΔE (kcal/mol)
- 1: C1-N2-C4-C5 -141°; C5-C6-C7-O8 121°; C6-C7-O8-H19 -58° | 0.00
- 2: C1-N2-C4-C5 140°; C5-C6-C7-O8 120°; C6-C7-O8-H19 -57° | 0.05
- 3: C1-N2-C4-C5 140°; C5-C6-C7-O8 116°; C6-C7-O8-H19 -56° | 0.05
- 4: C1-N2-C4-C5 -7°; C5-C6-C7-O8 120°; C6-C7-O8-H19 -57° | 0.19
- 5: C1-N2-C4-C5 -8°; C5-C6-C7-O8 128°; C6-C7-O8-H19 170° | 1.45

19
CN(C)C=C=CCO conformer 1, 0.00 kcal/mol
C 0.095 1.629 -2.351
N -0.713 0.881 -1.405
C -0.865 -0.511 -1.767
C -0.353 1.101 -0.071
C -0.309 0.193 0.881
C -0.338 -0.682 1.856
C 0.863 -1.464 2.307
O 1.156 -1.238 3.679
H 1.123 1.247 -2.416
H 0.133 2.674 -2.050
H -0.361 1.571 -3.338
H -1.236 -0.573 -2.788
H -1.582 -0.985 -1.100
H 0.084 -1.060 -1.698
H -0.121 2.132 0.167
H -1.260 -0.864 2.403
H 1.717 -1.223 1.671
H 0.668 -2.533 2.229
H 1.298 -0.296 3.791

19
CN(C)C=C=CCO conformer 2, 0.05 kcal/mol
C -1.068 -1.107 -2.525
N -0.830 -0.941 -1.102
C -1.917 -0.276 -0.417
C 0.441 -0.442 -0.803
C 0.732 0.450 0.122
C 1.062 1.244 1.111
C 1.351 0.752 2.502
O 2.675 1.070 2.908
H -0.236 -1.649 -2.970
H -1.976 -1.688 -2.671
H -1.178 -0.147 -3.045
H -1.743 -0.306 0.656
H -2.016 0.775 -0.719
H -2.847 -0.797 -0.639
H 1.241 -0.867 -1.397
H 1.168 2.312 0.949
H 1.165 -0.323 2.556
H 0.703 1.250 3.222
H 3.273 0.689 2.262

19
CN(C)C=C=CCO conformer 3, 0.05 kcal/mol
C 1.305 2.125 1.312
N 0.071 1.408 1.047
C -0.057 0.195 1.823
C -0.203 1.256 -0.318
C -0.688 0.177 -0.893
C -1.224 -0.865 -1.481
C -0.409 -1.963 -2.107
O -0.599 -3.204 -1.440
H 1.320 3.049 0.737
H 2.194 1.536 1.051
H 1.353 2.377 2.370
H 0.682 -0.563 1.528
H -1.051 -0.224 1.682
H 0.082 0.430 2.876
H -0.008 2.137 -0.917
H -2.302 -0.991 -1.505
H 0.644 -1.675 -2.117
H -0.730 -2.136 -3.132
H -0.379 -3.068 -0.516

19
CN(C)C=C=CCO conformer 4, 0.19 kcal/mol
C -0.552 1.133 -1.253
N -0.432 1.569 0.120
C 0.054 2.932 0.243
C 0.221 0.664 0.965
C 0.595 -0.559 0.651
C 0.883 -1.814 0.407
C -0.103 -2.937 0.570
O -0.314 -3.633 -0.652
H -1.078 0.180 -1.287
H 0.427 1.002 -1.734
H -1.125 1.870 -1.811
H 1.055 3.059 -0.188
H 0.092 3.211 1.294
H -0.632 3.604 -0.268
H 0.400 1.034 1.967
H 1.868 -2.091 0.045
H -1.040 -2.550 0.974
H 0.287 -3.685 1.259
H -0.605 -2.991 -1.303